## Effects of one substituent, calculated (gas phase, 298.15 K, ±0.6 kcal/mol)

### Bond dissociation enthalpy

substituent	molecule	product	bond dissociation enthalpy (kcal/mol)
tert-butyl	CC(C)(C)C(Cl)NC(=O)c1ccccc1	CC(C)(C)C(Cl)[N]C(=O)c1ccccc1 + [H]	106.7
bromo	O=C(NC(Cl)Br)c1ccccc1	O=C([N]C(Cl)Br)c1ccccc1 + [H]	106.9
methoxy	COC(Cl)NC(=O)c1ccccc1	COC(Cl)[N]C(=O)c1ccccc1 + [H]	107.1
cyclopropyl	O=C(NC(Cl)C1CC1)c1ccccc1	O=C([N]C(Cl)C1CC1)c1ccccc1 + [H]	107.2
vinyl	C=CC(Cl)NC(=O)c1ccccc1	C=CC(Cl)[N]C(=O)c1ccccc1 + [H]	107.7
phenyl	O=C(NC(Cl)c1ccccc1)c1ccccc1	O=C([N]C(Cl)c1ccccc1)c1ccccc1 + [H]	107.9
hydroxy	O=C(NC(O)Cl)c1ccccc1	O=C([N]C(O)Cl)c1ccccc1 + [H]	108.4
trifluoromethyl	O=C(NC(Cl)C(F)(F)F)c1ccccc1	O=C([N]C(Cl)C(F)(F)F)c1ccccc1 + [H]	108.9
ethynyl	C#CC(Cl)NC(=O)c1ccccc1	C#CC(Cl)[N]C(=O)c1ccccc1 + [H]	109.0
acetamido	CC(=O)NC(Cl)NC(=O)c1ccccc1	CC(=O)NC(Cl)[N]C(=O)c1ccccc1 + [H]	109.5
hydroxymethyl	O=C(NC(Cl)CO)c1ccccc1	O=C([N]C(Cl)CO)c1ccccc1 + [H]	110.0
methoxycarbonyl	COC(=O)C(Cl)NC(=O)c1ccccc1	COC(=O)C(Cl)[N]C(=O)c1ccccc1 + [H]	111.7

### Proton affinity

substituent	molecule	product	proton affinity (kcal/mol)
cyano	COc1nccc(C#N)n1	COc1nccc(C#N)[nH+]1	206.9
methylsulfonyl	COc1nccc(S(C)(=O)=O)n1	COc1nccc(S(C)(=O)=O)[nH+]1	212.9
chloro	COc1nccc(Cl)n1	COc1nccc(Cl)[nH+]1	213.7
bromo	COc1nccc(Br)n1	COc1nccc(Br)[nH+]1	214.7
carboxy	COc1nccc(C(=O)O)n1	COc1nccc(C(=O)O)[nH+]1	216.2
methoxy	COc1ccnc(OC)n1	COc1ccnc(OC)[nH+]1	220.4
methylthio	COc1nccc(SC)n1	COc1nccc(SC)[nH+]1	221.8
methoxycarbonyl	COC(=O)c1ccnc(OC)n1	COC(=O)c1ccnc(OC)[nH+]1	222.8
ethyl	CCc1ccnc(OC)n1	CCc1ccnc(OC)[nH+]1	224.7
isopropyl	COc1nccc(C(C)C)n1	COc1nccc(C(C)C)[nH+]1	225.5
phenyl	COc1nccc(-c2ccccc2)n1	COc1nccc(-c2ccccc2)[nH+]1	226.4
tert-butyl	COc1nccc(C(C)(C)C)n1	COc1nccc(C(C)(C)C)[nH+]1	226.5